## Computed geometry (gas phase, Å, at the energy minimum)

### c1ccc(/N=N/[C@@H]2CCCC[C@H]3CCCN[C@@H]32)cc1, C16H23N3

Rotational constants (GHz): 0.572, 0.235, 0.207

42
c1ccc(/N=N/[C@@H]2CCCC[C@H]3CCCN[C@@H]32)cc1 C16H23N3
C -0.71 4.53 2.82
C -1.43 3.92 1.80
C -0.84 2.94 1.01
C 0.48 2.57 1.26
N 1.18 1.57 0.52
N 0.53 1.06 -0.41
C 1.26 0.00 -1.10
C 1.08 0.14 -2.61
C -0.35 0.11 -3.14
C -1.20 -1.09 -2.71
C -1.67 -1.01 -1.26
C -0.68 -1.46 -0.18
C -0.96 -2.90 0.27
C -0.05 -3.30 1.43
C 1.41 -3.08 1.05
N 1.69 -1.74 0.55
C 0.81 -1.37 -0.56
C 1.20 3.18 2.28
C 0.60 4.16 3.06
H -1.18 5.30 3.43
H -2.46 4.21 1.61
H -1.39 2.45 0.22
H 2.32 0.09 -0.86
H 1.54 1.08 -2.92
H 1.66 -0.66 -3.07
H -0.87 1.02 -2.84
H -0.29 0.13 -4.23
H -2.09 -1.12 -3.35
H -0.67 -2.03 -2.90
H -1.95 0.03 -1.07
H -2.58 -1.60 -1.15
H -0.82 -0.82 0.70
H -2.01 -2.99 0.56
H -0.80 -3.58 -0.58
H -0.29 -2.69 2.30
H -0.21 -4.34 1.70
H 2.07 -3.27 1.90
H 1.69 -3.79 0.27
H 1.60 -1.06 1.29
H 1.01 -2.10 -1.35
H 2.22 2.87 2.45
H 1.16 4.64 3.85

### c1ccc(/N=N/[C@@H]2CCCC[C@H]3CCCN[C@H]32)cc1, C16H23N3

Rotational constants (GHz): 0.720, 0.193, 0.166

42
c1ccc(/N=N/[C@@H]2CCCC[C@H]3CCCN[C@H]32)cc1 C16H23N3
C 0.32 0.89 5.93
C 0.48 -0.44 5.57
C 0.62 -0.78 4.22
C 0.60 0.21 3.25
N 0.76 -0.24 1.90
N 0.79 0.67 1.05
C 0.90 0.15 -0.32
C 1.84 1.07 -1.10
C 2.48 0.38 -2.30
C 1.57 0.13 -3.50
C 0.27 -0.61 -3.19
C -0.70 0.23 -2.35
C -2.17 -0.02 -2.72
C -2.67 -1.37 -2.23
C -2.43 -1.49 -0.74
N -1.01 -1.31 -0.48
C -0.53 0.02 -0.85
C 0.43 1.55 3.61
C 0.29 1.88 4.95
H 0.20 1.16 6.97
H 0.50 -1.21 6.32
H 0.76 -1.81 3.91
H 1.34 -0.85 -0.28
H 2.63 1.38 -0.41
H 1.32 1.98 -1.40
H 3.33 0.98 -2.63
H 2.89 -0.58 -1.96
H 1.31 1.09 -3.96
H 2.14 -0.43 -4.25
H 0.48 -1.56 -2.68
H -0.21 -0.87 -4.14
H -0.49 1.28 -2.56
H -2.30 0.08 -3.80
H -2.78 0.77 -2.25
H -2.13 -2.18 -2.74
H -3.73 -1.49 -2.46
H -3.04 -0.74 -0.22
H -2.73 -2.47 -0.37
H -0.79 -1.49 0.49
H -1.13 0.80 -0.35
H 0.42 2.31 2.84
H 0.16 2.92 5.23

### c1ccc(/N=N/[C@@H]2CCCCCO2)cc1, C12H16N2O

Rotational constants (GHz): 1.693, 0.270, 0.249

31
c1ccc(/N=N/[C@@H]2CCCCCO2)cc1 C12H16N2O
C -1.29 -4.17 2.72
C -1.55 -2.88 3.18
C -1.01 -1.77 2.54
C -0.21 -1.97 1.42
N 0.40 -0.91 0.67
N 0.22 0.23 1.14
C 0.84 1.31 0.36
C -0.29 2.26 -0.04
C 0.14 3.31 -1.07
C 0.05 2.81 -2.51
C 1.03 1.71 -2.87
C 1.03 0.53 -1.91
O 1.67 0.90 -0.68
C 0.05 -3.25 0.94
C -0.48 -4.35 1.60
H -1.71 -5.02 3.23
H -2.18 -2.74 4.05
H -1.21 -0.77 2.88
H 1.50 1.81 1.07
H -0.64 2.74 0.88
H -1.14 1.69 -0.42
H -0.50 4.18 -0.96
H 1.16 3.64 -0.85
H 0.19 3.65 -3.19
H -0.97 2.45 -2.67
H 2.05 2.11 -2.90
H 0.80 1.33 -3.87
H 1.62 -0.29 -2.30
H 0.03 0.16 -1.73
H 0.68 -3.36 0.07
H -0.28 -5.35 1.23

### c1ccc(/N=N/[C@@H]2CCCCOC2)cc1, C12H16N2O

Rotational constants (GHz): 1.993, 0.226, 0.224

31
c1ccc(/N=N/[C@@H]2CCCCOC2)cc1 C12H16N2O
C -2.28 4.82 0.06
C -2.11 3.90 -0.97
C -1.46 2.70 -0.74
C -0.99 2.42 0.54
N -0.30 1.21 0.90
N -0.23 0.37 -0.02
C 0.48 -0.84 0.38
C 1.61 -1.10 -0.61
C 2.51 -2.25 -0.19
C 2.02 -3.64 -0.60
C 0.51 -3.82 -0.51
O -0.05 -3.23 0.65
C -0.58 -1.94 0.43
C -1.16 3.33 1.57
C -1.81 4.54 1.33
H -2.78 5.76 -0.13
H -2.48 4.13 -1.96
H -1.32 1.97 -1.53
H 0.90 -0.70 1.38
H 2.20 -0.18 -0.66
H 1.20 -1.26 -1.61
H 3.51 -2.11 -0.60
H 2.63 -2.22 0.90
H 2.31 -3.86 -1.63
H 2.51 -4.39 0.03
H 0.26 -4.88 -0.48
H 0.03 -3.39 -1.39
H -1.16 -1.92 -0.50
H -1.26 -1.74 1.26
H -0.77 3.08 2.55
H -1.94 5.25 2.14

### c1ccc(/N=N/[C@@H]2CCNCOC2)cc1, C11H15N3O

Rotational constants (GHz): 2.007, 0.227, 0.225

30
c1ccc(/N=N/[C@@H]2CCNCOC2)cc1 C11H15N3O
C -4.51 -1.93 -1.66
C -3.99 -1.94 -0.36
C -2.76 -1.37 -0.09
C -2.03 -0.79 -1.13
N -0.75 -0.17 -0.97
N -0.32 -0.17 0.19
C 0.99 0.48 0.31
C 1.95 -0.45 1.04
C 3.41 -0.07 0.78
N 3.89 1.17 1.38
C 3.07 2.32 1.17
O 1.81 2.27 1.83
C 0.73 1.80 1.04
C -2.54 -0.78 -2.42
C -3.78 -1.35 -2.69
H -5.47 -2.38 -1.86
H -4.56 -2.39 0.44
H -2.35 -1.37 0.91
H 1.36 0.67 -0.70
H 1.73 -0.45 2.11
H 1.79 -1.46 0.66
H 3.56 0.00 -0.30
H 4.06 -0.87 1.14
H 4.03 1.05 2.37
H 3.58 3.19 1.58
H 2.92 2.46 0.09
H 0.43 2.56 0.31
H -0.10 1.66 1.74
H -1.95 -0.32 -3.21
H -4.18 -1.34 -3.69

### c1ccc(/N=N/[C@@H]2CNC[C@@H]3CNC[C@@H]32)cc1, C13H18N4

Rotational constants (GHz): 1.207, 0.209, 0.194

35
c1ccc(/N=N/[C@@H]2CNC[C@@H]3CNC[C@@H]32)cc1 C13H18N4
C 4.52 0.27 3.22
C 3.77 -0.79 2.69
C 2.60 -0.54 2.00
C 2.17 0.78 1.83
N 0.98 1.15 1.14
N 0.33 0.19 0.67
C -0.88 0.61 -0.01
C -2.09 0.05 0.74
N -3.35 0.28 0.06
C -3.33 -0.28 -1.29
C -2.20 0.24 -2.17
C -1.97 -0.66 -3.38
N -1.26 -1.81 -2.81
C -0.47 -1.36 -1.65
C -0.84 0.12 -1.46
C 2.91 1.83 2.35
C 4.09 1.58 3.05
H 5.43 0.06 3.76
H 4.11 -1.81 2.83
H 2.01 -1.35 1.59
H -0.94 1.71 -0.00
H -1.97 -1.03 0.87
H -2.13 0.49 1.74
H -3.53 1.28 0.01
H -3.24 -1.37 -1.19
H -4.29 -0.08 -1.76
H -2.41 1.27 -2.46
H -1.39 -0.13 -4.14
H -2.91 -0.99 -3.84
H -0.68 -2.27 -3.50
H 0.60 -1.47 -1.81
H -0.73 -1.95 -0.77
H -0.12 0.74 -2.00
H 2.55 2.84 2.21
H 4.66 2.40 3.46